# Calculated proton affinities of C=CC=NBr (isolated molecules, 298.15 K, ±1.7 kJ/mol)

ion formed    atom  proton affinity (kJ/mol)
C=CC=[NH+]Br  N     862